Conformers, computed (isolated molecules, atoms numbered as in the SMILES, hydrogens last, from a machine-learned potential, ±0.1 kcal/mol)

**C(=N/c1ccccc1)/c1cc2c(cn1)CCCC2**

| conformer | shape | relative energy (kcal/mol) |
| --- | --- | --- |
| 1 | C1-N2-C3-C4 113°; N2-C1-C9-C10 -23° | 0.00 |
| 2 | C1-N2-C3-C4 117°; N2-C1-C9-C10 -26° | 0.03 |
| 3 | C1-N2-C3-C4 70°; N2-C1-C9-C10 24° | 0.04 |
| 4 | C1-N2-C3-C4 107°; N2-C1-C9-C10 -16° | 0.05 |

**CN(CO)C(=O)CC1CC1**

| conformer | shape | relative energy (kcal/mol) |
| --- | --- | --- |
| 1 | C1-N2-C3-O4 -93°; N2-C3-O4-H16 -69°; C1-N2-C5-O6 162°; N2-C5-C7-C8 86°; C5-C7-C8-C9 76°; hydrogen bond O4-H···O6 2.25 Å | 0.00 |
| 2 | C1-N2-C3-O4 -89°; N2-C3-O4-H16 -70°; C1-N2-C5-O6 160°; N2-C5-C7-C8 -171°; C5-C7-C8-C9 159°; hydrogen bond O4-H···O6 2.26 Å | 0.09 |
| 3 | C1-N2-C3-O4 -91°; N2-C3-O4-H16 -70°; C1-N2-C5-O6 160°; N2-C5-C7-C8 94°; C5-C7-C8-C9 50°; hydrogen bond O4-H···O6 2.25 Å | 0.17 |
| 4 | C1-N2-C3-O4 91°; N2-C3-O4-H16 70°; C1-N2-C5-O6 -162°; N2-C5-C7-C8 178°; C5-C7-C8-C9 157°; hydrogen bond O4-H···O6 2.27 Å | 0.18 |
| 5 | C1-N2-C3-O4 -89°; N2-C3-O4-H16 -69°; C1-N2-C5-O6 158°; N2-C5-C7-C8 106°; C5-C7-C8-C9 -162°; hydrogen bond O4-H···O6 2.23 Å | 0.67 |

**CO[C@H](C#N)CN(C)C**

| conformer | shape | relative energy (kcal/mol) |
| --- | --- | --- |
| 1 | C1-O2-C3-C4 -65°; O2-C3-C6-N7 -178°; C3-C6-N7-C8 78° | 0.00 |
| 2 | C1-O2-C3-C4 -64°; O2-C3-C6-N7 70°; C3-C6-N7-C8 154° | 0.57 |
| 3 | C1-O2-C3-C4 -63°; O2-C3-C6-N7 -153°; C3-C6-N7-C8 -71° | 0.63 |
| 4 | C1-O2-C3-C4 -67°; O2-C3-C6-N7 -73°; C3-C6-N7-C8 -63° | 0.64 |
| 5 | C1-O2-C3-C4 -69°; O2-C3-C6-N7 -75°; C3-C6-N7-C8 -84° | 0.67 |

**CS(=O)(=O)c1cc(C2CC2)cc(C=O)n1**

| conformer | shape | relative energy (kcal/mol) |
| --- | --- | --- |
| 1 | C1-S2-C5-C6 -134°; C6-C7-C8-C9 33°; C11-C12-C13-O14 1° | 0.00 |
| 2 | C1-S2-C5-C6 -135°; C6-C7-C8-C9 -145°; C11-C12-C13-O14 1° | 0.12 |

**NCSC[SiH3]**

| conformer | shape | relative energy (kcal/mol) |
| --- | --- | --- |
| 1 | H6-N1-C2-S3 65°; N1-C2-S3-C4 -68°; C2-S3-C4-Si5 177° | 0.00 |
| 2 | H6-N1-C2-S3 51°; N1-C2-S3-C4 69°; C2-S3-C4-Si5 81° | 0.53 |
| 3 | H6-N1-C2-S3 59°; N1-C2-S3-C4 -180°; C2-S3-C4-Si5 -180° | 0.86 |
| 4 | H6-N1-C2-S3 -67°; N1-C2-S3-C4 -62°; C2-S3-C4-Si5 163° | 0.86 |
| 5 | H6-N1-C2-S3 -175°; N1-C2-S3-C4 62°; C2-S3-C4-Si5 82° | 0.94 |

**CC(C)(C)[C@H]1OCN[C@H]1C(F)(F)F**

| conformer | shape | relative energy (kcal/mol) |
| --- | --- | --- |
| 1 | C1-C2-C5-O6 64°; N8-C9-C10-F11 -57° | 0.00 |
| 2 | C1-C2-C5-O6 56°; N8-C9-C10-F11 -65° | 3.07 |